Enthalpies of isomers, calculated (gas phase, 298.15 K)

**C6H12N2O3 (±2 kJ/mol)**

isomer,enthalpy above the lowest of these (kJ/mol)
NC(=O)CNC(=O)CCCO,0.0
CN(CCN)C(=O)CC(=O)O,28.3
NC(=O)CCCCC[N+](=O)[O-],275.8
CC(=O)NCCCCON=O,296.5
N[C@@](O)(C[N+](=O)[O-])C1CCC1,397.2
CCN1CCO[C@@H]([N+](=O)[O-])C1,409.1

**C7H13NOS3 (±0.9 kJ/mol)**

isomer,enthalpy above the lowest of these (kJ/mol)
C=CN(C)[C@@]1(O)CS[C@@H](SC)S1,0.0
C=CN(C)[C@@]1(O)CS[C@H](SC)S1,2.9

**C5H10OS2 (±1.5 kJ/mol)**

isomer,enthalpy above the lowest of these (kJ/mol)
S[C@@H]1CCC[C@@H](S)O1,0.0
CS[C@@H]1CO[C@H](S)C1,27.0
C=C(C)CSSCO,27.0

**C14H12O2S (±1.1 kJ/mol)**

isomer,enthalpy above the lowest of these (kJ/mol)
CC(=O)O/C=C\c1cccc(-c2cccs2)c1,0.0
CC(=O)O/C=C/c1cccc(-c2cccs2)c1,2.3

**C12H16BrN5O2 (±4 kJ/mol)**

isomer,enthalpy above the lowest of these (kJ/mol)
CN[C@@](C)(CNO)c1nc(CBr)c2c(O)nccc2n1,0.0
CCOc1ccc(O[C@@H](C)Br)cc1CNc1nn[nH]n1,39.5

**C5H9NO3 (±0.8 kJ/mol)**

isomer,enthalpy above the lowest of these (kJ/mol)
CO[C@@H]1O[C@@H]1NC(C)=O,0.0
CO[C@@H]1O[C@H]1NC(C)=O,11.1